Geometry (calculated, gas phase, Å, at the energy minimum)

C#CCOCOCCc1ccccc1, C12H14O2:

28
C12H14O2
H 2.892 -0.229 2.513
C 0.493 -1.701 -3.803
C 0.259 -1.706 -1.142
C 0.661 1.867 0.166
C 2.834 1.004 0.756
H 0.473 -0.042 2.950
O -1.897 0.047 -0.494
H -3.152 0.040 1.142
C 0.906 0.466 2.097
C -1.400 1.262 1.487
H 2.455 2.267 -0.939
H 0.949 -2.424 -0.707
C 2.025 1.762 -0.085
H -1.638 -0.871 1.338
H 3.894 0.922 0.561
C -2.047 -1.211 -1.082
C -2.082 0.033 0.914
H 0.502 -0.715 -0.754
H -2.976 -1.690 -0.768
H -1.827 2.151 1.022
C 0.086 1.219 1.257
O -1.035 -2.109 -0.713
H -2.042 -1.037 -2.158
H 0.032 2.442 -0.499
H -1.616 1.309 2.556
H 0.586 -1.701 -4.861
C 2.270 0.357 1.850
C 0.394 -1.708 -2.602

Rotational constants (GHz): 0.882, 0.552, 0.412

C#CCOCOCc1cccs1, C9H10O2S:

22
C9H10O2S
H -0.669 1.397 0.116
O 1.161 0.788 0.851
C -2.892 -1.197 1.736
C 0.394 1.449 -0.115
H -1.650 -1.672 -0.041
H 1.498 -0.970 1.749
C -2.683 -0.599 2.946
H 0.832 -1.124 0.115
C 1.939 0.352 -3.185
H 0.747 2.482 -0.103
C 1.840 1.040 -1.903
H -3.398 -0.421 3.730
O 0.524 0.886 -1.391
S -1.055 -0.106 3.137
C 2.049 -0.217 -4.240
C 0.766 -0.569 1.052
H 2.143 -0.718 -5.171
H 2.569 0.626 -1.205
C -1.707 -1.251 0.952
H 2.065 2.104 -2.033
C -0.624 -0.702 1.583
H -3.850 -1.577 1.418

Rotational constants (GHz): 2.106, 0.365, 0.335

C=C(C)COCOCC(=O)OC, C8H14O4:

26
C8H14O4
O -2.312 -2.943 -1.187
H 0.103 -2.244 -1.608
C -1.912 -1.664 -1.264
O 0.079 -0.282 -1.131
H -3.941 -2.829 -2.469
H 3.270 3.354 -0.042
C 1.799 0.425 1.079
O 0.381 0.257 1.117
H 0.622 2.729 2.174
H -3.869 -4.212 -1.341
H 2.156 -0.024 2.006
C -3.703 -3.147 -1.458
H -0.283 -1.923 0.082
H -1.314 0.592 0.118
O -2.635 -0.745 -1.538
C 1.711 2.746 2.126
H 2.220 -0.126 0.236
H 0.075 1.583 -0.437
H -4.310 -2.583 -0.755
C -0.245 0.603 -0.085
H 3.274 1.660 -0.787
C 2.201 1.871 1.013
H 2.042 3.773 1.997
H 2.074 2.380 3.088
C -0.434 -1.571 -0.941
C 2.954 2.321 0.008

Rotational constants (GHz): 2.916, 0.334, 0.331

C=C(C)COCOCC(C)=O, C8H14O3:

25
C8H14O3
O -0.186 4.482 0.505
C -1.182 -2.523 -0.661
H -2.326 2.326 1.038
H -2.545 3.762 -0.008
H 0.754 -4.249 -0.264
C 0.123 -2.254 -0.741
H 1.839 -2.974 0.315
H 1.124 2.174 -0.204
H -1.921 -1.750 -0.824
C 0.817 -0.043 1.107
H 0.238 -0.896 1.461
C 0.516 2.244 0.703
H -1.539 -3.519 -0.439
H 1.167 2.557 1.523
H -0.251 -0.205 -1.249
C -1.934 2.887 0.191
H 1.608 0.215 1.813
O -0.105 1.006 0.988
H 1.820 -3.389 -1.385
C 0.599 -0.872 -1.089
H -1.946 2.209 -0.662
C -0.526 3.320 0.477
C 1.187 -3.281 -0.503
H 1.200 -0.897 -1.998
O 1.470 -0.330 -0.095

Rotational constants (GHz): 2.530, 0.470, 0.430

C=C(C)COCOCC1CC1, C9H16O2:

27
C9H16O2
H 2.586 -0.910 1.269
H 1.442 1.371 -0.704
H -1.950 0.175 -0.354
O -0.271 1.201 0.292
C 0.923 -1.159 -0.818
C -1.683 1.112 0.144
C 3.076 -1.035 -2.174
H 4.153 -0.901 -2.091
C -2.429 -0.106 2.283
H 2.881 -1.974 -2.694
H -0.014 1.851 -1.645
O 0.287 -0.113 -1.554
H -2.312 -0.055 3.354
H 4.178 -0.851 0.327
C -2.313 1.165 1.496
H 0.549 -1.177 0.207
C -3.656 0.516 1.675
H 2.669 -0.238 -2.797
H -2.029 1.940 -0.486
C 2.420 -1.033 -0.827
H -4.093 0.026 0.817
C 0.401 1.137 -0.929
H 0.618 -2.077 -1.321
H -2.042 -1.004 1.823
C 3.099 -0.924 0.316
H -4.363 0.993 2.334
H -2.128 2.071 2.055

Rotational constants (GHz): 2.486, 0.469, 0.442